Calculated bonds broken and formed (isolated molecules, 298.15 K, bond dissociation enthalpies in kJ/mol, machine-learned potential, ±1.8 kJ/mol)

OCC(Cl)CO + C → COCC(Cl)CO + [H][H]; broken O-H in OCC(Cl)CO 442.2, C-H in C 438.0; formed O-C in COCC(Cl)CO 350.1, H-H in [H][H] 435.4; ΔH 880.2 - 785.5 = 94.7 kJ/mol